**Bond dissociation enthalpies (computed, gas phase, 298.15 K, machine-learned potential, ±1.8 kJ/mol)**

**N#CCC(=O)S**

bond: radicals formed | bond dissociation enthalpy (kJ/mol)
C-C: [C]#N + [CH2]C(=O)S | 466
C-H: N#C[CH]C(=O)S + [H] | 377
S-H: N#CCC(=O)[S] + [H] | 370
C-S: N#CC[C]=O + [SH] | 313
C-C: [CH2]C#N + O=[C]S | 294

**NCC(=O)S**

N-H: [NH]CC(=O)S + [H] | 423
S-H: NCC(=O)[S] + [H] | 367
C-N: [NH2] + [CH2]C(=O)S | 341
C-H: N[CH]C(=O)S + [H] | 326
C-C: [CH2]N + O=[C]S | 312
C-S: NC[C]=O + [SH] | 309

**O=C(S)CB(O)O**

B-O: O=C(S)C[B]O + [OH] | 652
O-H: [O]B(O)CC(=O)S + [H] | 495
C-B: [CH2]C(=O)S + O[B]O | 434
C-H: O=C(S)[CH]B(O)O + [H] | 389
S-H: O=C([S])CB(O)O + [H] | 372
C-C: O=[C]S + [CH2]B(O)O | 342
C-S: O=[C]CB(O)O + [SH] | 317

**O=C(S)CCF**

C-F: [CH2]CC(=O)S + [F] | 468
C-H: O=C(S)C[CH]F + [H] | 420
C-H: O=C(S)[CH]CF + [H] | 395
S-H: O=C([S])CCF + [H] | 372
C-C: [CH2]C(=O)S + [CH2]F | 361
C-C: O=[C]S + [CH2]CF | 339
C-S: O=[C]CCF + [SH] | 312

**O=C(S)CCO**

O-H: [O]CCC(=O)S + [H] | 451
C-O: [CH2]CC(=O)S + [OH] | 402
C-H: O=C(S)[CH]CO + [H] | 397
C-H: O=C(S)C[CH]O + [H] | 397
S-H: O=C([S])CCO + [H] | 372
C-C: [CH2]C(=O)S + [CH2]O | 350
C-C: O=[C]S + [CH2]CO | 349
C-S: O=[C]CCO + [SH] | 314

**O=C(S)CS**

S-H: O=C(S)C[S] + [H] | 367
S-H: O=C([S])CS + [H] | 356
C-H: O=C(S)[CH]S + [H] | 343
C-S: O=[C]CS + [SH] | 308
C-C: O=[C]S + [CH2]S | 306
C-S: [CH2]C(=O)S + [SH] | 285